Distorted molecules, computed positions (Å) and forces (eV/Å, ±0.009). Atoms in the order of the SMILES, hydrogens last

C=CCC(=C)/C=C\[SiH3]:

Energy above the relaxed shape: 0.213 eV

20
positions, forces
C -0.125 3.161 -0.135 -1.989 -0.678 -0.917
C -0.736 1.987 -0.445 0.847 1.132 0.486
C -0.285 0.657 0.052 1.873 0.192 -1.128
C 0.195 -0.312 -1.065 -0.885 0.307 2.729
C 0.357 0.097 -2.302 0.720 -0.907 -1.724
C 0.419 -1.709 -0.681 0.391 -0.097 -0.041
C 0.385 -2.341 0.518 -0.578 1.527 0.064
Si -0.037 -1.746 2.259 0.398 -0.007 -0.149
H -0.564 4.103 -0.494 0.415 -0.486 0.156
H 0.686 3.206 0.542 0.789 0.010 0.441
H -1.601 1.993 -1.082 -0.247 0.075 -0.243
H -1.063 0.172 0.568 -1.105 -0.579 0.762
H 0.550 0.817 0.757 -0.322 -0.187 -0.202
H 0.712 -0.616 -3.064 -0.255 0.429 0.348
H 0.200 1.101 -2.608 -0.107 0.646 -0.137
H 0.725 -2.293 -1.537 0.022 -0.319 -0.150
H 0.621 -3.373 0.492 0.244 -0.936 -0.124
H 0.861 -0.609 2.674 -0.385 -0.419 -0.049
H -1.462 -1.342 2.418 0.246 -0.033 -0.032
H 0.220 -2.934 3.128 -0.072 0.330 -0.091

C=C(/C=C/Br)C(=O)O:

Energy above the relaxed shape: 0.225 eV

13
positions, forces
C -1.023 1.522 0.088 -0.588 1.210 -1.166
C -0.311 0.417 0.021 1.219 -1.374 -0.625
C 0.231 -0.184 1.240 0.350 -1.141 -1.991
C 0.969 -1.295 1.305 0.690 -1.208 -1.279
Br 1.543 -1.937 2.980 0.039 -0.026 0.026
C 0.011 -0.190 -1.331 -1.031 0.921 0.713
O 0.634 -1.194 -1.517 0.364 -0.365 -0.201
O -0.542 0.521 -2.348 0.616 -0.836 -0.354
H -1.197 2.017 1.003 -0.237 0.295 0.979
H -1.384 2.024 -0.805 0.017 -0.233 0.180
H -0.038 0.316 2.102 -0.391 0.875 1.796
H 1.315 -1.947 0.423 -0.742 1.366 1.630
H -0.268 -0.001 -3.131 -0.308 0.516 0.293